A relaxed molecule: calculated positions (Å); atoms in the order of the SMILES, hydrogens last

## O=[N+]([O-])c1ccc([C@@H]2CC[C@H]2[SiH3])cc1

Double bond: O1=N2
Aromatic bonds: C4:C5, C4:C14, C5:C6, C6:C7, C7:C13, C13:C14

O1: at (-4.277, 0.903, -3.014)
N2: at (-3.236, 1.525, -2.863)
O3: at (-2.920, 2.519, -3.499)
C4: at (-2.298, 1.042, -1.843)
C5: at (-2.626, -0.085, -1.111)
C6: at (-1.729, -0.530, -0.147)
C7: at (-0.525, 0.136, 0.084)
C8: at (0.426, -0.357, 1.128)
C9: at (0.965, 0.609, 2.209)
C10: at (2.313, -0.135, 2.147)
C11: at (1.910, -0.654, 0.738)
Si12: at (2.357, -2.388, 0.214)
C13: at (-0.230, 1.270, -0.680)
C14: at (-1.109, 1.731, -1.646)
H15: at (-3.559, -0.593, -1.297)
H16: at (-1.969, -1.410, 0.435)
H17: at (-0.001, -1.237, 1.615)
H18: at (1.057, 1.618, 1.809)
H19: at (0.431, 0.646, 3.157)
H20: at (3.225, 0.453, 2.221)
H21: at (2.352, -0.945, 2.876)
H22: at (2.228, 0.070, -0.017)
H23: at (1.727, -2.719, -1.080)
H24: at (3.821, -2.545, 0.092)
H25: at (1.860, -3.331, 1.240)
H26: at (0.699, 1.801, -0.520)
H27: at (-0.894, 2.603, -2.243)